## Calculated isomers (gas phase, 298.15 K)

### C10H10N2 (±0.01 eV)

isomer: ΔH relative to the lowest isomer listed (eV)
C(=C/c1ccc[nH]1)/c1cc[nH]c1: 0.056
C(=C\c1ccc[nH]1)/c1cc[nH]c1: 0.000

### C5H14N3OPS (±0.009 eV)

C[P@](CNO)[C@@]1(N)CSCN1: 0.102
C[P@](CNO)[C@]1(N)CSCN1: 0.000

### C5H5NO2S (±0.018 eV)

N#CCOC(=S)CC=O: 0.659
N#CCC(=S)OCC=O: 0.579
N#CCC(=O)SCC=O: 0.000

### C6H10ClNO (±0.008 eV)

C=CCC/C(CCl)=N/O: 0.047
C=CCC/C(CCl)=N\O: 0.000

### C13H24N4OS (±0.013 eV)

CC[C@]12C[C@H](S)N[C@H](/N=C\[C@H]3CCCN3)[C@@H]1OCN2: 0.735
CC[C@]12C[C@H](S)N[C@H](/N=C/[C@@H]3CCCN3)[C@@H]1OCN2: 0.619
CC[C@]12C[C@H](S)N[C@H](/N=C\[C@H]3CCCN3)[C@H]1OCN2: 0.301
CC[C@]12C[C@H](S)N[C@@H](/N=C/[C@H]3CCCN3)[C@H]1OCN2: 0.000

### C6H10O2S (±0.008 eV)

CS[C@H]1CO[C@H](C=O)C1: 0.081
CS[C@H]1CO[C@@H](C=O)C1: 0.000